Bond dissociation enthalpies, computed (gas phase, 298.15 K, from a machine-learned potential, ±0.6 kcal/mol)

C#CC(=CC=C)C(=O)c1ccc(OC)cc1

{"bond": "C-C", "radicals_formed": "[C]#C + C=CC=[C]C(=O)c1ccc(OC)cc1", "bond_dissociation_enthalpy_kcal_per_mol": 135.5}
{"bond": "C-C", "radicals_formed": "[CH]=C(C#C)C(=O)c1ccc(OC)cc1 + vinyl radical ([CH]=C)", "bond_dissociation_enthalpy_kcal_per_mol": 120.1}
{"bond": "C-C", "radicals_formed": "C#C[C]=CC=C + COc1ccc([C]=O)cc1", "bond_dissociation_enthalpy_kcal_per_mol": 85.5}
{"bond": "C-C", "radicals_formed": "C#CC([C]=O)=CC=C + COc1cc[c]cc1", "bond_dissociation_enthalpy_kcal_per_mol": 98.9}
{"bond": "C-O", "radicals_formed": "C#CC(=CC=C)C(=O)c1cc[c]cc1 + methoxy radical (C[O])", "bond_dissociation_enthalpy_kcal_per_mol": 102.8}
{"bond": "C-O", "radicals_formed": "C#CC(=CC=C)C(=O)c1ccc([O])cc1 + methyl radical ([CH3])", "bond_dissociation_enthalpy_kcal_per_mol": 65.9}
{"bond": "C-H", "radicals_formed": "[C]#CC(=CC=C)C(=O)c1ccc(OC)cc1 + hydrogen atom ([H])", "bond_dissociation_enthalpy_kcal_per_mol": 127.9}
{"bond": "C-H", "radicals_formed": "C#CC(=[C]C=C)C(=O)c1ccc(OC)cc1 + hydrogen atom ([H])", "bond_dissociation_enthalpy_kcal_per_mol": 105.4}
{"bond": "C-H", "radicals_formed": "C#CC(=C[C]=C)C(=O)c1ccc(OC)cc1 + hydrogen atom ([H])", "bond_dissociation_enthalpy_kcal_per_mol": 94.7}
{"bond": "C-H", "radicals_formed": "[CH]=CC=C(C#C)C(=O)c1ccc(OC)cc1 + hydrogen atom ([H])", "bond_dissociation_enthalpy_kcal_per_mol": 112.0}
{"bond": "C-H", "radicals_formed": "C#CC(=CC=C)C(=O)c1[c]cc(OC)cc1 + hydrogen atom ([H])", "bond_dissociation_enthalpy_kcal_per_mol": 111.0}
{"bond": "C-H", "radicals_formed": "C#CC(=CC=C)C(=O)c1c[c]c(OC)cc1 + hydrogen atom ([H])", "bond_dissociation_enthalpy_kcal_per_mol": 112.5}
{"bond": "C-H", "radicals_formed": "C#CC(=CC=C)C(=O)c1ccc(O[CH2])cc1 + hydrogen atom ([H])", "bond_dissociation_enthalpy_kcal_per_mol": 98.0}

C#CC(=O)C(C=O)=CC=C

{"bond": "C-C", "radicals_formed": "[C]#C + C=CC=C([C]=O)C=O", "bond_dissociation_enthalpy_kcal_per_mol": 114.1}
{"bond": "C-C", "radicals_formed": "C#C[C]=O + C=CC=[C]C=O", "bond_dissociation_enthalpy_kcal_per_mol": 95.4}
{"bond": "C-C", "radicals_formed": "C#CC(=O)[C]=CC=C + formyl radical ([CH]=O)", "bond_dissociation_enthalpy_kcal_per_mol": 95.0}
{"bond": "C-C", "radicals_formed": "[CH]=C(C=O)C(=O)C#C + vinyl radical ([CH]=C)", "bond_dissociation_enthalpy_kcal_per_mol": 118.6}
{"bond": "C-H", "radicals_formed": "[C]#CC(=O)C(C=O)=CC=C + hydrogen atom ([H])", "bond_dissociation_enthalpy_kcal_per_mol": 132.2}
{"bond": "C-H", "radicals_formed": "C#CC(=O)C([C]=O)=CC=C + hydrogen atom ([H])", "bond_dissociation_enthalpy_kcal_per_mol": 80.6}
{"bond": "C-H", "radicals_formed": "C#CC(=O)C(=[C]C=C)C=O + hydrogen atom ([H])", "bond_dissociation_enthalpy_kcal_per_mol": 103.0}
{"bond": "C-H", "radicals_formed": "C#CC(=O)C(C=O)=C[C]=C + hydrogen atom ([H])", "bond_dissociation_enthalpy_kcal_per_mol": 96.5}
{"bond": "C-H", "radicals_formed": "[CH]=CC=C(C=O)C(=O)C#C + hydrogen atom ([H])", "bond_dissociation_enthalpy_kcal_per_mol": 111.8}

C#CC(C=O)=CC=C

{"bond": "C-C", "radicals_formed": "[C]#C + C=CC=[C]C=O", "bond_dissociation_enthalpy_kcal_per_mol": 139.8}
{"bond": "C-C", "radicals_formed": "C#C[C]=CC=C + formyl radical ([CH]=O)", "bond_dissociation_enthalpy_kcal_per_mol": 87.8}
{"bond": "C-C", "radicals_formed": "[CH]=C(C#C)C=O + vinyl radical ([CH]=C)", "bond_dissociation_enthalpy_kcal_per_mol": 120.7}
{"bond": "C-H", "radicals_formed": "[C]#CC(C=O)=CC=C + hydrogen atom ([H])", "bond_dissociation_enthalpy_kcal_per_mol": 129.6}
{"bond": "C-H", "radicals_formed": "C#CC([C]=O)=CC=C + hydrogen atom ([H])", "bond_dissociation_enthalpy_kcal_per_mol": 90.6}
{"bond": "C-H", "radicals_formed": "C#CC(=[C]C=C)C=O + hydrogen atom ([H])", "bond_dissociation_enthalpy_kcal_per_mol": 105.7}
{"bond": "C-H", "radicals_formed": "C#CC(C=O)=C[C]=C + hydrogen atom ([H])", "bond_dissociation_enthalpy_kcal_per_mol": 96.1}
{"bond": "C-H", "radicals_formed": "[CH]=CC=C(C#C)C=O + hydrogen atom ([H])", "bond_dissociation_enthalpy_kcal_per_mol": 111.9}

C#CCC(=CC=C)C(=O)c1ccc(F)cc1

{"bond": "C-C", "radicals_formed": "[C]#C + [CH2]C(=CC=C)C(=O)c1ccc(F)cc1", "bond_dissociation_enthalpy_kcal_per_mol": 107.2}
{"bond": "C-C", "radicals_formed": "C#C[CH2] + C=CC=[C]C(=O)c1ccc(F)cc1", "bond_dissociation_enthalpy_kcal_per_mol": 87.1}
{"bond": "C-C", "radicals_formed": "[CH]=C(CC#C)C(=O)c1ccc(F)cc1 + vinyl radical ([CH]=C)", "bond_dissociation_enthalpy_kcal_per_mol": 116.1}
{"bond": "C-C", "radicals_formed": "C#CC[C]=CC=C + O=[C]c1ccc(F)cc1", "bond_dissociation_enthalpy_kcal_per_mol": 94.5}
{"bond": "C-C", "radicals_formed": "C#CCC([C]=O)=CC=C + Fc1cc[c]cc1", "bond_dissociation_enthalpy_kcal_per_mol": 96.5}
{"bond": "C-F", "radicals_formed": "C#CCC(=CC=C)C(=O)c1cc[c]cc1 + fluorine atom ([F])", "bond_dissociation_enthalpy_kcal_per_mol": 126.7}
{"bond": "C-H", "radicals_formed": "[C]#CCC(=CC=C)C(=O)c1ccc(F)cc1 + hydrogen atom ([H])", "bond_dissociation_enthalpy_kcal_per_mol": 133.3}
{"bond": "C-H", "radicals_formed": "C#C[CH]C(=CC=C)C(=O)c1ccc(F)cc1 + hydrogen atom ([H])", "bond_dissociation_enthalpy_kcal_per_mol": 77.0}
{"bond": "C-H", "radicals_formed": "C#CCC(=[C]C=C)C(=O)c1ccc(F)cc1 + hydrogen atom ([H])", "bond_dissociation_enthalpy_kcal_per_mol": 100.7}
{"bond": "C-H", "radicals_formed": "C#CCC(=C[C]=C)C(=O)c1ccc(F)cc1 + hydrogen atom ([H])", "bond_dissociation_enthalpy_kcal_per_mol": 97.2}
{"bond": "C-H", "radicals_formed": "[CH]=CC=C(CC#C)C(=O)c1ccc(F)cc1 + hydrogen atom ([H])", "bond_dissociation_enthalpy_kcal_per_mol": 112.0}
{"bond": "C-H", "radicals_formed": "C#CCC(=CC=C)C(=O)c1[c]cc(F)cc1 + hydrogen atom ([H])", "bond_dissociation_enthalpy_kcal_per_mol": 112.5}
{"bond": "C-H", "radicals_formed": "C#CCC(=CC=C)C(=O)c1c[c]c(F)cc1 + hydrogen atom ([H])", "bond_dissociation_enthalpy_kcal_per_mol": 115.3}